## Calculated bond dissociation enthalpy by substituent (isolated molecules, 298.15 K, machine-learned potential, ±2 kJ/mol)

substituent: molecule; product; bond dissociation enthalpy (kJ/mol)
tert-butyl: CC(=O)NCS(=O)(=O)NCC(C)(C)C; CC(=O)NCS(=O)(=O)[N]CC(C)(C)C + [H]; 423.1
hydroxymethyl: CC(=O)NCS(=O)(=O)NCCO; CC(=O)NCS(=O)(=O)[N]CCO + [H]; 428.1
isopropyl: CC(=O)NCS(=O)(=O)NCC(C)C; CC(=O)NCS(=O)(=O)[N]CC(C)C + [H]; 428.3
ethyl: CCCNS(=O)(=O)CNC(C)=O; CCC[N]S(=O)(=O)CNC(C)=O + [H]; 428.9
H: CNS(=O)(=O)CNC(C)=O; C[N]S(=O)(=O)CNC(C)=O + [H]; 430.7
phenyl: CC(=O)NCS(=O)(=O)NCc1ccccc1; CC(=O)NCS(=O)(=O)[N]Cc1ccccc1 + [H]; 431.9
carbamoyl: CC(=O)NCS(=O)(=O)NCC(N)=O; CC(=O)NCS(=O)(=O)[N]CC(N)=O + [H]; 432.1
methyl: CCNS(=O)(=O)CNC(C)=O; CC[N]S(=O)(=O)CNC(C)=O + [H]; 432.8
dimethylamino: CC(=O)NCS(=O)(=O)NCN(C)C; CC(=O)NCS(=O)(=O)[N]CN(C)C + [H]; 433.3
mercapto: CC(=O)NCS(=O)(=O)NCS; CC(=O)NCS(=O)(=O)[N]CS + [H]; 433.3
vinyl: C=CCNS(=O)(=O)CNC(C)=O; C=CC[N]S(=O)(=O)CNC(C)=O + [H]; 435.3
aminomethyl: CC(=O)NCS(=O)(=O)NCCN; CC(=O)NCS(=O)(=O)[N]CCN + [H]; 437.2
methoxy: COCNS(=O)(=O)CNC(C)=O; COC[N]S(=O)(=O)CNC(C)=O + [H]; 437.3
methylsulfonyl: CC(=O)NCS(=O)(=O)NCS(C)(=O)=O; CC(=O)NCS(=O)(=O)[N]CS(C)(=O)=O + [H]; 438.5
ethynyl: C#CCNS(=O)(=O)CNC(C)=O; C#CC[N]S(=O)(=O)CNC(C)=O + [H]; 439.1
chloro: CC(=O)NCS(=O)(=O)NCCl; CC(=O)NCS(=O)(=O)[N]CCl + [H]; 439.1
methylthio: CSCNS(=O)(=O)CNC(C)=O; CSC[N]S(=O)(=O)CNC(C)=O + [H]; 439.5
bromo: CC(=O)NCS(=O)(=O)NCBr; CC(=O)NCS(=O)(=O)[N]CBr + [H]; 441.2
benzyl: CC(=O)NCS(=O)(=O)NCCc1ccccc1; CC(=O)NCS(=O)(=O)[N]CCc1ccccc1 + [H]; 441.3
cyclopropyl: CC(=O)NCS(=O)(=O)NCC1CC1; CC(=O)NCS(=O)(=O)[N]CC1CC1 + [H]; 441.4
trifluoromethyl: CC(=O)NCS(=O)(=O)NCC(F)(F)F; CC(=O)NCS(=O)(=O)[N]CC(F)(F)F + [H]; 446.1
methoxycarbonyl: COC(=O)CNS(=O)(=O)CNC(C)=O; COC(=O)C[N]S(=O)(=O)CNC(C)=O + [H]; 446.1
hydroxy: CC(=O)NCS(=O)(=O)NCO; CC(=O)NCS(=O)(=O)[N]CO + [H]; 446.3
carboxy: CC(=O)NCS(=O)(=O)NCC(=O)O; CC(=O)NCS(=O)(=O)[N]CC(=O)O + [H]; 447.0
acetamido: CC(=O)NCNS(=O)(=O)CNC(C)=O; CC(=O)NC[N]S(=O)(=O)CNC(C)=O + [H]; 448.2
formyl: CC(=O)NCS(=O)(=O)NCC=O; CC(=O)NCS(=O)(=O)[N]CC=O + [H]; 450.3
cyano: CC(=O)NCS(=O)(=O)NCC#N; CC(=O)NCS(=O)(=O)[N]CC#N + [H]; 450.5
fluoro: CC(=O)NCS(=O)(=O)NCF; CC(=O)NCS(=O)(=O)[N]CF + [H]; 451.0
acetoxy: CC(=O)NCS(=O)(=O)NCOC(C)=O; CC(=O)NCS(=O)(=O)[N]COC(C)=O + [H]; 458.4
acetyl: CC(=O)CNS(=O)(=O)CNC(C)=O; CC(=O)C[N]S(=O)(=O)CNC(C)=O + [H]; 458.5
nitro: CC(=O)NCS(=O)(=O)NC[N+](=O)[O-]; CC(=O)NCS(=O)(=O)[N]C[N+](=O)[O-] + [H]; 461.6